**Isomers (computed, gas phase, 298.15 K)**

**C14H29BN2O5Si (±1.4 kJ/mol)**

isomer	ΔH relative to the lowest isomer listed (kJ/mol)
C[Si](C)(C)OB(O)[C@H]1CCNC[C@H]1OC[C@]12CCO[C@@H]1NCO2	99.9
C[Si](C)(C)OB(O)[C@H]1CCNC[C@H]1OC[C@]12CCO[C@H]1NCO2	9.3
C[Si](C)(C)OB(O)[C@H]1CCNC[C@H]1OC[C@@]12CCO[C@@H]1NCO2	0.0

**C11H11NO4 (±1.1 kJ/mol)**

isomer	ΔH relative to the lowest isomer listed (kJ/mol)
O=C1[C@@H](O)CC[C@H]1c1ccc([N+](=O)[O-])cc1	2.5
O=C1[C@H](O)CC[C@H]1c1ccc([N+](=O)[O-])cc1	0.0

**C11H12O5 (±3 kJ/mol)**

isomer	ΔH relative to the lowest isomer listed (kJ/mol)
COc1ccc(COC(=O)OCC=O)cc1	108.4
O=C(O)CC(=O)C[C@H](O)Oc1ccccc1	19.0
CC(=O)O[C@H](O)C(=O)OCc1ccccc1	0.0

**C13H16FN (±1 kJ/mol)**

isomer	ΔH relative to the lowest isomer listed (kJ/mol)
C=C[C@H](F)C[C@@H](C=C)c1ccc(N)cc1	2.3
C=C[C@H](F)C[C@H](C=C)c1ccc(N)cc1	0.0